**Tautomeric equilibria, calculated (isolated molecules, 298.15 K, ±0.8 kcal/mol)**

tautomer A: tautomer B, ΔH (A to B) (kcal/mol), ΔG (A to B) (kcal/mol)
COC(O)=CCOc1nc(Cl)ns1: COC(=O)CCOc1nc(Cl)ns1, -22.9, -23.1
COC(=O)C=Cc1cccc2c1CC(C=NO)=CN2: COC(=O)CCc1cccc2ncc(C=NO)cc12, -16.0, -15.2
COC(O)=CC=c1cccc2ncc(=CNO)cc12: COC(=O)CCc1cccc2ncc(C=NO)cc12, -61.1, -60.1
COC(O)=CC=c1cccc2c1=CC(CN=O)C=N2: COC(=O)CCc1cccc2ncc(C=NO)cc12, -78.9, -77.8
COC(=O)C=Cc1cccc2c1CC(CN=O)=CN2: COC(=O)CCc1cccc2ncc(C=NO)cc12, -37.0, -35.7
COC(=O)C=CC1=C(OCC2CCSC2)CC=CN1: COC(=O)CCc1ncccc1OCC1CCSC1, -29.7, -28.7
COC(O)=CC=C1NC=CC=C1OCC1CCSC1: COC(=O)CCc1ncccc1OCC1CCSC1, -42.3, -41.5
COC(=O)CC=C1NC=CC=C1OCC1CCSC1: COC(=O)CCc1ncccc1OCC1CCSC1, -18.2, -18.0
COC(O)=CCc1ncccc1OCC1CCSC1: COC(=O)CCc1ncccc1OCC1CCSC1, -23.0, -23.4
COC(O)=COC(O)=C[Si](C)(C)c1cccnn1: COC(=O)COC(=O)C[Si](C)(C)c1cccnn1, -45.6, -46.3
COC(O)=COC(=O)C[Si](C)(C)c1cccnn1: COC(=O)COC(=O)C[Si](C)(C)c1cccnn1, -24.2, -25.1
COC(=O)COC(O)=C[Si](C)(C)c1cccnn1: COC(=O)COC(=O)C[Si](C)(C)c1cccnn1, -21.1, -20.9
COC(O)=COCOc1cnsc1C(N)(C(F)(F)F)S(N)(=O)=O: COC(=O)COCOc1cnsc1C(N)(C(F)(F)F)S(N)(=O)=O, -30.6, -30.5
COC(O)=COCSc1cnn(B(O)O)n1: COC(=O)COCSc1cnn(B(O)O)n1, -23.3, -23.9